Calculated positions (Å), relaxed molecules. Atoms in no particular order

atom x y z
C1 1.450 2.827 -2.910
C2 0.969 1.651 -2.353
H3 -0.402 -4.534 2.705
H4 -0.113 0.730 1.816
C5 -2.713 -2.887 1.545
C6 -0.160 0.073 0.966
O7 -0.489 -1.713 -0.290
H8 0.801 0.779 -2.968
H9 1.553 4.750 -0.122
H10 -3.426 -2.068 1.466
C11 1.664 3.947 -2.109
C12 -0.571 -1.220 0.968
H13 0.696 2.668 0.871
C14 1.390 3.884 -0.749
H15 2.039 4.862 -2.546
H16 0.944 -3.477 2.278
N17 -0.013 -0.723 -1.139
H18 -2.537 -3.307 0.556
H19 1.661 2.871 -3.968
H20 -0.135 -4.085 1.006
C21 0.692 1.583 -0.985
C22 0.183 0.339 -0.392
H23 -3.144 -3.651 2.190
C24 -0.085 -3.735 2.035
P25 -1.165 -2.277 2.321
C26 0.906 2.708 -0.189

Bonds of each atom but hydrogen, with their lengths:
C1: C2 1.387, C11 1.393, H19 1.080
C2: C1 1.387, H8 1.080, C21 1.397
C5: H10 1.089, H18 1.089, H23 1.089, P25 1.836
C6: H4 1.075, C12 1.357, C22 1.426
O7: C12 1.354, N17 1.388
C11: C1 1.393, C14 1.389, H15 1.081
C12: C6 1.357, O7 1.354, P25 1.817
C14: H9 1.082, C11 1.389, C26 1.390
N17: O7 1.388, C22 1.313
C21: C2 1.397, C22 1.469, C26 1.395
C22: C6 1.426, N17 1.313, C21 1.469
C24: H3 1.090, H16 1.088, H20 1.088, P25 1.837
P25: C5 1.836, C12 1.817, C24 1.837
C26: H13 1.081, C14 1.390, C21 1.395

Aromatic bonds: C1:C2, C1:C11, C2:C21, C6:C12, C6:C22, O7:C12, O7:N17, C11:C14, C14:C26, N17:C22, C21:C26

SMILES: CP(C)c1cc(-c2ccccc2)no1

Atoms in the order of the SMILES: C5, P25, C24, C12, C6, C22, C21, C2, C1, C11, C14, C26, N17, O7

---

atom x y z
C1 -1.099 1.172 -0.882
C2 2.080 -1.976 0.472
C3 2.405 0.099 1.641
C4 0.274 0.779 -1.431
C5 1.338 -1.309 -0.499
C6 1.663 0.760 0.670
H7 -3.821 -0.451 0.562
C8 -1.895 -0.011 -0.367
H9 0.919 -1.860 -1.331
H10 -0.974 1.859 -0.043
F11 -3.911 1.219 -0.510
Cl12 -2.297 -1.155 -1.682
H13 0.780 1.687 -1.762
H14 2.241 -3.042 0.388
H15 1.507 1.829 0.749
C16 2.614 -1.273 1.545
H17 -1.679 1.686 -1.648
F18 -2.904 1.096 1.423
C19 1.120 0.064 -0.413
H20 -1.320 -0.580 0.362
C21 -3.195 0.398 0.293
H22 2.819 0.653 2.471
H23 0.145 0.146 -2.309
H24 3.191 -1.789 2.300

Bonds of each atom but hydrogen, with their lengths:
C1: C4 1.530, C8 1.516, H10 1.092, H17 1.090
C2: C5 1.392, H14 1.081, C16 1.389
C3: C6 1.389, C16 1.391, H22 1.080
C4: C1 1.530, H13 1.091, C19 1.504, H23 1.090
C5: C2 1.392, H9 1.082, C19 1.393
C6: C3 1.389, H15 1.083, C19 1.397
C8: C1 1.516, Cl12 1.789, H20 1.089, C21 1.514
F11: C21 1.353
Cl12: C8 1.789
C16: C2 1.389, C3 1.391, H24 1.081
F18: C21 1.360
C19: C4 1.504, C5 1.393, C6 1.397
C21: H7 1.089, C8 1.514, F11 1.353, F18 1.360

Aromatic bonds: C2:C5, C2:C16, C3:C6, C3:C16, C5:C19, C6:C19

SMILES: FC(F)[C@@H](Cl)CCc1ccccc1

Atoms in the order of the SMILES: F18, C21, F11, C8, Cl12, C1, C4, C19, C6, C3, C16, C2, C5

---

atom x y z
C1 1.224 -1.942 -1.092
O2 2.603 -4.261 -0.844
H3 0.432 1.855 -2.050
H4 -2.234 -0.815 0.231
H5 -1.712 0.704 -1.719
H6 1.945 -1.998 2.219
H7 -0.183 3.237 -1.143
H8 1.383 -2.542 -1.974
O9 2.882 -3.990 1.285
C10 -1.830 1.098 -0.708
C11 -2.713 0.155 0.098
H12 -1.148 2.975 1.102
C13 0.328 0.036 0.006
H14 -3.661 -0.008 -0.413
C15 -0.432 1.352 -0.109
C16 1.543 -1.634 1.287
N17 2.457 -3.636 0.195
C18 -0.572 2.059 1.237
H19 0.708 0.136 2.121
H20 -1.085 1.447 1.978
H21 -2.937 0.557 1.085
H22 0.148 -0.408 -2.094
C23 0.844 -0.434 1.214
H24 1.341 2.475 -0.671
C25 0.339 2.284 -1.053
C26 1.720 -2.370 0.130
H27 0.403 2.335 1.639
H28 -2.323 2.068 -0.814
C29 0.533 -0.742 -1.141

Bonds of each atom but hydrogen, with their lengths:
C1: H8 1.079, C26 1.387, C29 1.386
O2: N17 1.221
O9: N17 1.222
C10: H5 1.091, C11 1.523, C15 1.542, H28 1.093
C11: H4 1.090, C10 1.523, H14 1.089, H21 1.089
C13: C15 1.524, C23 1.395, C29 1.401
C15: C10 1.542, C13 1.524, C18 1.527, C25 1.534
C16: H6 1.078, C23 1.391, C26 1.383
N17: O2 1.221, O9 1.222, C26 1.466
C18: H12 1.090, C15 1.527, H20 1.089, H27 1.090
C23: C13 1.395, C16 1.391, H19 1.080
C25: H3 1.089, H7 1.090, C15 1.534, H24 1.089
C26: C1 1.387, C16 1.383, N17 1.466
C29: C1 1.386, C13 1.401, H22 1.081

Double bond: O9=N17
Aromatic bonds: C1:C26, C1:C29, C13:C23, C13:C29, C16:C23, C16:C26

SMILES: CCC(C)(C)c1ccc([N+](=O)[O-])cc1

Atoms in the order of the SMILES: C11, C10, C15, C18, C25, C13, C29, C1, C26, N17, O9, O2, C16, C23

---

atom x y z
O1 -2.553 -0.166 -1.150
C2 -1.843 -0.396 -2.118
C3 1.440 -1.421 -0.830
H4 -3.052 0.408 -3.666
H5 -0.522 -1.309 -0.038
H6 0.010 -0.886 -2.814
C7 -0.105 0.160 2.383
H8 -1.623 -0.448 -4.283
H9 2.137 -0.998 -1.550
C10 0.813 0.753 1.333
H11 3.125 2.042 2.108
C12 1.065 2.190 1.697
H13 0.204 2.850 1.654
H14 1.125 -2.886 0.642
C15 0.124 -0.723 -0.687
C16 -2.398 -0.447 -3.520
C17 -1.522 -0.144 2.174
C18 1.797 -2.475 -0.098
C19 2.250 2.678 2.056
H20 2.379 3.721 2.306
H21 0.998 1.232 -0.743
C22 0.295 0.687 -0.106
H23 -2.192 -0.117 3.024
H24 -2.998 -1.349 -3.620
N25 -0.515 -0.633 -1.997
H26 -1.973 -0.003 1.199
O27 -0.539 -1.193 2.230
H28 -0.664 1.202 -0.174
H29 0.205 0.388 3.399
H30 1.763 0.214 1.398
H31 2.769 -2.933 -0.211

Bonds of each atom but hydrogen, with their lengths:
O1: C2 1.222
C2: O1 1.222, C16 1.509, N25 1.354
C3: H9 1.088, C15 1.496, C18 1.332
C7: C10 1.516, C17 1.464, O27 1.429, H29 1.086
C10: C7 1.516, C12 1.504, C22 1.531, H30 1.094
C12: C10 1.504, H13 1.086, C19 1.331
C15: C3 1.496, H5 1.087, C22 1.535, N25 1.460
C16: C2 1.509, H4 1.086, H8 1.088, H24 1.088
C17: C7 1.464, H23 1.083, H26 1.083, O27 1.439
C18: C3 1.332, H14 1.081, H31 1.080
C19: H11 1.083, C12 1.331, H20 1.080
C22: C10 1.531, C15 1.535, H21 1.094, H28 1.091
N25: C2 1.354, H6 1.004, C15 1.460
O27: C7 1.429, C17 1.439

Double bonds: O1=C2, C3=C18, C12=C19

SMILES: C=C[C@H](C[C@H](C=C)NC(C)=O)[C@H]1CO1

Atoms in the order of the SMILES: C19, C12, C10, C22, C15, C3, C18, N25, C2, C16, O1, C7, C17, O27

---

atom x y z
H1 -1.219 -0.628 1.370
O2 0.833 -2.571 -2.096
H3 -1.557 0.273 -0.747
H4 -0.716 2.427 -1.307
O5 -1.046 -2.281 -0.909
H6 1.422 -0.332 -1.061
O7 -0.778 2.458 0.737
H8 0.839 2.132 -0.496
C9 0.372 -0.385 -1.345
H10 0.495 -3.475 -2.094
F11 1.798 0.609 1.319
F12 0.801 -0.350 2.971
C13 0.832 -0.268 1.648
C14 -0.525 0.427 -0.431
C15 -0.935 1.488 1.666
C16 -0.046 -1.829 -1.402
C17 -0.230 1.923 -0.475
C18 -0.509 0.139 1.074
H19 0.309 0.008 -2.363
F20 1.218 -1.463 1.182
O21 -1.359 1.697 2.759

Bonds of each atom but hydrogen, with their lengths:
O2: H10 0.965, C16 1.343
O5: C16 1.203
O7: C15 1.352, C17 1.434
C9: H6 1.089, C14 1.516, C16 1.504, H19 1.093
F11: C13 1.346
F12: C13 1.326
C13: F11 1.346, F12 1.326, C18 1.514, F20 1.339
C14: H3 1.090, C9 1.516, C17 1.525, C18 1.532
C15: O7 1.352, C18 1.534, O21 1.191
C16: O2 1.343, O5 1.203, C9 1.504
C17: H4 1.087, O7 1.434, H8 1.089, C14 1.525
C18: H1 1.086, C13 1.514, C14 1.532, C15 1.534
F20: C13 1.339
O21: C15 1.191

Double bonds: O5=C16, C15=O21

SMILES: O=C(O)C[C@@H]1COC(=O)[C@@H]1C(F)(F)F

Atoms in the order of the SMILES: O5, C16, O2, C9, C14, C17, O7, C15, O21, C18, C13, F11, F12, F20

---

atom x y z
O1 -1.591 2.513 -0.945
H2 -1.705 0.434 -0.462
H3 -1.366 -2.241 1.340
H4 0.405 -1.977 1.334
O5 0.670 -1.563 -1.409
C6 -0.400 2.395 -0.819
N7 -0.779 0.082 -0.240
C8 1.290 1.259 0.563
S9 -0.585 -1.478 -0.728
H10 0.297 3.237 -0.912
O11 1.188 0.408 1.592
H12 0.829 0.784 -1.413
O13 2.130 2.114 0.481
H14 -0.294 -3.408 0.514
H15 1.908 0.633 2.197
C16 0.248 1.048 -0.521
O17 -1.803 -1.875 -1.355
C18 -0.443 -2.366 0.781

Bonds of each atom but hydrogen, with their lengths:
O1: C6 1.203
O5: S9 1.430
C6: O1 1.203, H10 1.097, C16 1.524
N7: H2 1.015, S9 1.646, C16 1.438
C8: O11 1.339, O13 1.201, C16 1.518
S9: O5 1.430, N7 1.646, O17 1.426, C18 1.757
O11: C8 1.339, H15 0.967
O13: C8 1.201
C16: C6 1.524, N7 1.438, C8 1.518, H12 1.097
O17: S9 1.426
C18: H3 1.086, H4 1.085, S9 1.757, H14 1.086

Double bonds: O1=C6, O5=S9, C8=O13, S9=O17

SMILES: CS(=O)(=O)N[C@@H](C=O)C(=O)O

Atoms in the order of the SMILES: C18, S9, O17, O5, N7, C16, C6, O1, C8, O13, O11

---

atom x y z
H1 1.975 2.793 -1.245
H2 -1.834 0.618 0.327
C3 1.685 1.754 -1.361
H4 -1.595 -2.108 -0.027
H5 -0.695 0.217 -1.811
H6 0.491 -0.663 -0.876
H7 1.510 1.525 -2.412
O8 0.345 -2.690 2.149
H9 0.236 -0.130 1.707
O10 -1.095 -2.799 0.449
O11 0.021 2.233 0.283
H12 -1.405 -0.480 2.225
C13 -0.245 0.141 -0.817
C14 -0.684 -0.645 1.425
C15 0.458 1.465 -0.544
C16 -0.404 -2.142 1.390
N17 -1.261 -0.198 0.161
H18 2.496 1.108 -1.022

Bonds of each atom but hydrogen, with their lengths:
C3: H1 1.085, H7 1.090, C15 1.502, H18 1.091
O8: C16 1.199
O10: H4 0.977, C16 1.340
O11: C15 1.210
C13: H5 1.094, H6 1.092, C15 1.524, N17 1.450
C14: H9 1.091, H12 1.090, C16 1.523, N17 1.460
C15: C3 1.502, O11 1.210, C13 1.524
C16: O8 1.199, O10 1.340, C14 1.523
N17: H2 1.011, C13 1.450, C14 1.460

Double bonds: O8=C16, O11=C15

SMILES: CC(=O)CNCC(=O)O

Atoms in the order of the SMILES: C3, C15, O11, C13, N17, C14, C16, O8, O10

---

atom x y z
C1 -0.321 -1.432 1.653
S2 -1.760 -0.343 1.597
N3 0.835 1.708 -1.375
H4 1.687 1.570 -1.901
H5 0.020 -1.565 2.679
H6 -0.976 0.780 -0.992
C7 -0.080 0.629 -1.585
H8 1.088 1.765 -0.397
H9 -1.171 0.704 2.185
H10 -0.353 0.559 -2.637
H11 -0.658 -2.392 1.268
S12 0.546 -1.074 -1.212
S13 1.141 -0.909 0.720

Bonds of each atom but hydrogen, with their lengths:
C1: S2 1.805, H5 1.089, H11 1.088, S13 1.811
S2: C1 1.805, H9 1.337
N3: H4 1.011, C7 1.430, H8 1.012
C7: N3 1.430, H6 1.085, H10 1.089, S12 1.852
S12: C7 1.852, S13 2.028
S13: C1 1.811, S12 2.028

SMILES: NCSSCS

Atoms in the order of the SMILES: N3, C7, S12, S13, C1, S2